**Computed conformers (isolated molecules, atoms numbered as in the SMILES, hydrogens last, machine-learned potential, ±0.1 kcal/mol)**

CN(C)N(S)C(=O)O

conformer: shape | energy above the lowest (kcal/mol)
1: C1-N2-N4-S5 -60°; N2-N4-S5-H15 89°; N2-N4-C6-O7 -170°; N4-C6-O8-H16 -2° | 0.00
2: C1-N2-N4-S5 63°; N2-N4-S5-H15 -92°; N2-N4-C6-O7 172°; N4-C6-O8-H16 -180° | 3.05
3: C1-N2-N4-S5 -64°; N2-N4-S5-H15 82°; N2-N4-C6-O7 5°; N4-C6-O8-H16 2° | 5.34
4: C1-N2-N4-S5 -114°; N2-N4-S5-H15 -179°; N2-N4-C6-O7 180°; N4-C6-O8-H16 180° | 7.33

CC(=O)OC/C=N\CS

1: C1-C2-O4-C5 -179°; C2-O4-C5-C6 79°; O4-C5-C6-N7 -131°; C6-N7-C8-S9 -74°; N7-C8-S9-H18 -61° | 0.00
2: C1-C2-O4-C5 179°; C2-O4-C5-C6 -66°; O4-C5-C6-N7 -57°; C6-N7-C8-S9 103°; N7-C8-S9-H18 58° | 0.25
3: C1-C2-O4-C5 179°; C2-O4-C5-C6 -82°; O4-C5-C6-N7 -151°; C6-N7-C8-S9 -71°; N7-C8-S9-H18 -59° | 0.87
4: C1-C2-O4-C5 -180°; C2-O4-C5-C6 -70°; O4-C5-C6-N7 -69°; C6-N7-C8-S9 -90°; N7-C8-S9-H18 -54° | 1.36
5: C1-C2-O4-C5 -177°; C2-O4-C5-C6 80°; O4-C5-C6-N7 -129°; C6-N7-C8-S9 -78°; N7-C8-S9-H18 -179° | 1.81

C[S@](=O)/C(O)=C/C(=O)CS

1: C1-S2-C4-O5 -66°; S2-C4-O5-H14 -177°; C4-C6-C7-O8 0°; C6-C7-C9-S10 -82°; C7-C9-S10-H18 -62°; hydrogen bond O5-H···O8 1.66 Å | 0.00
2: C1-S2-C4-O5 -64°; S2-C4-O5-H14 -176°; C4-C6-C7-O8 -1°; C6-C7-C9-S10 -77°; C7-C9-S10-H18 70°; hydrogen bond O5-H···O8 1.67 Å | 0.55
3: C1-S2-C4-O5 -65°; S2-C4-O5-H14 -178°; C4-C6-C7-O8 0°; C6-C7-C9-S10 78°; C7-C9-S10-H18 -70°; hydrogen bond O5-H···O8 1.67 Å | 0.66
4: C1-S2-C4-O5 -64°; S2-C4-O5-H14 -177°; C4-C6-C7-O8 -1°; C6-C7-C9-S10 163°; C7-C9-S10-H18 35°; hydrogen bond O5-H···O8 1.68 Å | 0.69
5: C1-S2-C4-O5 -65°; S2-C4-O5-H14 -177°; C4-C6-C7-O8 0°; C6-C7-C9-S10 -134°; C7-C9-S10-H18 -49°; hydrogen bond O5-H···O8 1.65 Å | 0.78

Cc1ccc([C@H]2N[C@@H]2c2ccco2)cc1

1: C4-C5-C6-N7 -13°; N7-C8-C9-C10 146° | 0.00
2: C4-C5-C6-N7 171°; N7-C8-C9-C10 146° | 0.02
3: C4-C5-C6-N7 -17°; N7-C8-C9-C10 2° | 1.67
4: C4-C5-C6-N7 68°; N7-C8-C9-C10 -87° | 3.80

OB(O)/C=N/CC(F)F

1: H10-O1-B2-O3 0°; O1-B2-O3-H11 180°; O1-B2-C4-N5 180°; C4-N5-C6-C7 -123°; N5-C6-C7-F8 -174°; hydrogen bond O3-H···N5 2.30 Å | 0.00
2: H10-O1-B2-O3 179°; O1-B2-O3-H11 -180°; O1-B2-C4-N5 180°; C4-N5-C6-C7 120°; N5-C6-C7-F8 -69°; hydrogen bond O3-H···N5 2.29 Å | 2.82
3: H10-O1-B2-O3 179°; O1-B2-O3-H11 180°; O1-B2-C4-N5 -1°; C4-N5-C6-C7 -118°; N5-C6-C7-F8 60°; hydrogen bond O1-H···N5 2.28 Å | 4.49

OB(O)/C=N\CC(F)F

1: H10-O1-B2-O3 -1°; O1-B2-O3-H11 179°; O1-B2-C4-N5 -31°; C4-N5-C6-C7 -131°; N5-C6-C7-F8 70° | 0.00
2: H10-O1-B2-O3 177°; O1-B2-O3-H11 1°; O1-B2-C4-N5 -43°; C4-N5-C6-C7 -137°; N5-C6-C7-F8 70° | 0.92
3: H10-O1-B2-O3 -180°; O1-B2-O3-H11 0°; O1-B2-C4-N5 155°; C4-N5-C6-C7 95°; N5-C6-C7-F8 -179° | 1.54